# Conformers, computed (gas phase, atoms numbered as in the SMILES, hydrogens last, ±0.004 eV)

## NS(=O)(=O)/C=C\c1cnnnc1/C=N\c1cccc2ncccc12

conformer,shape,ΔE (eV)
1,H25-N1-S2-O3 -116°; N1-S2-C5-C6 142°; C5-C6-C7-C8 46°; N11-C12-C13-N14 -143°; C13-N14-C15-C16 -127°; hydrogen bond N1-H···N20 2.15 Å,0.000
2,H25-N1-S2-O3 -19°; N1-S2-C5-C6 -145°; C5-C6-C7-C8 -46°; N11-C12-C13-N14 119°; C13-N14-C15-C16 -56°,0.046
3,H25-N1-S2-O3 -24°; N1-S2-C5-C6 35°; C5-C6-C7-C8 43°; N11-C12-C13-N14 -118°; C13-N14-C15-C16 58°,0.116
4,H25-N1-S2-O3 8°; N1-S2-C5-C6 -95°; C5-C6-C7-C8 45°; N11-C12-C13-N14 -142°; C13-N14-C15-C16 52°,0.160

## NS(=O)(=O)/C=C\c1csnc1F

conformer,shape,ΔE (eV)
1,H13-N1-S2-O3 179°; N1-S2-C5-C6 -55°; C5-C6-C7-C8 -31°,0.000
2,H13-N1-S2-O3 1°; N1-S2-C5-C6 173°; C5-C6-C7-C8 17°,0.005
3,H13-N1-S2-O3 17°; N1-S2-C5-C6 -54°; C5-C6-C7-C8 -25°,0.010

## NS(=O)(=O)/C=C/c1nc(OCc2ccn[nH]2)n[nH]1

conformer,shape,ΔE (eV)
1,H19-N1-S2-O3 -124°; N1-S2-C5-C6 120°; C5-C6-C7-N8 4°; N8-C9-O10-C11 -6°; C9-O10-C11-C12 82°; hydrogen bond N16-H···N8 2.20 Å,0.000
2,H19-N1-S2-O3 -123°; N1-S2-C5-C6 121°; C5-C6-C7-N8 -1°; N8-C9-O10-C11 4°; C9-O10-C11-C12 -82°; hydrogen bond N16-H···N8 2.23 Å,0.017
3,H19-N1-S2-O3 -180°; N1-S2-C5-C6 -116°; C5-C6-C7-N8 -4°; N8-C9-O10-C11 8°; C9-O10-C11-C12 -82°; hydrogen bond N16-H···N8 2.17 Å,0.019
4,H19-N1-S2-O3 43°; N1-S2-C5-C6 -117°; C5-C6-C7-N8 -3°; N8-C9-O10-C11 178°; C9-O10-C11-C12 -180°,0.107
5,H19-N1-S2-O3 -6°; N1-S2-C5-C6 -122°; C5-C6-C7-N8 -4°; N8-C9-O10-C11 -1°; C9-O10-C11-C12 -178°,0.108

## NS(=O)(=O)/C=C\c1ncns1

conformer,shape,ΔE (eV)
1,H12-N1-S2-O3 -31°; N1-S2-C5-C6 -71°; C5-C6-C7-N8 27°; hydrogen bond N1-H···N8 2.21 Å,0.000
2,H12-N1-S2-O3 -5°; N1-S2-C5-C6 -166°; C5-C6-C7-N8 -18°,0.170

## NS(=O)(=O)CC(=O)N[C@]12CCCC[C@@]1(NC1CCCC1)CCCN2

conformer,shape,ΔE (eV)
1,H25-N1-S2-O3 -36°; N1-S2-C5-C6 63°; S2-C5-C6-O7 -65°; C5-C6-N8-C9 -178°; C6-N8-C9-C10 -76°; N8 on C9 equatorial; N24 on C9 axial; N15 on C14 axial; C21 on C14 equatorial; N8 on C9 axial; C10 on C9 equatorial; C13 on C14 axial; N15 on C14 equatorial; hydrogen bond N1-H···O7 2.14 Å; hydrogen bond N8-H···N15 2.14 Å; hydrogen bond N24-H···O7 2.25 Å,0.000
2,H25-N1-S2-O3 -161°; N1-S2-C5-C6 63°; S2-C5-C6-O7 -63°; C5-C6-N8-C9 -177°; C6-N8-C9-C10 -75°; hydrogen bond N1-H···O7 2.13 Å; hydrogen bond N8-H···N15 2.04 Å; hydrogen bond N24-H···O7 2.18 Å,0.344
3,H25-N1-S2-O3 -168°; N1-S2-C5-C6 62°; S2-C5-C6-O7 -61°; C5-C6-N8-C9 -176°; C6-N8-C9-C10 -71°; hydrogen bond N1-H···O7 2.10 Å; hydrogen bond N8-H···N15 1.95 Å,0.426
4,H25-N1-S2-O3 5°; N1-S2-C5-C6 174°; S2-C5-C6-O7 -136°; C5-C6-N8-C9 -177°; C6-N8-C9-C10 -77°; hydrogen bond N8-H···O3 2.23 Å; hydrogen bond N8-H···N15 2.05 Å; hydrogen bond N24-H···O7 2.17 Å,0.432

## NS(=O)(=O)CC(=O)NCOC(=O)n1nnc(F)n1

conformer,shape,ΔE (eV)
1,H19-N1-S2-O3 -131°; N1-S2-C5-C6 51°; S2-C5-C6-O7 -117°; C5-C6-N8-C9 -156°; C6-N8-C9-O10 73°; hydrogen bond N8-H···O3 2.08 Å,0.000
2,H19-N1-S2-O3 131°; N1-S2-C5-C6 -51°; S2-C5-C6-O7 118°; C5-C6-N8-C9 155°; C6-N8-C9-O10 -73°; hydrogen bond N8-H···O3 2.07 Å,0.001
3,H19-N1-S2-O3 3°; N1-S2-C5-C6 -50°; S2-C5-C6-O7 138°; C5-C6-N8-C9 169°; C6-N8-C9-O10 -69°; hydrogen bond N8-H···O4 2.02 Å,0.004
4,H19-N1-S2-O3 -130°; N1-S2-C5-C6 50°; S2-C5-C6-O7 -118°; C5-C6-N8-C9 -155°; C6-N8-C9-O10 74°; hydrogen bond N8-H···O3 2.08 Å,0.024
5,H19-N1-S2-O3 -2°; N1-S2-C5-C6 179°; S2-C5-C6-O7 -136°; C5-C6-N8-C9 179°; C6-N8-C9-O10 -92°; hydrogen bond N8-H···O4 2.10 Å,0.098